Bond strengths, calculated (gas phase, 298.15 K, ±0.02 eV)

Brc1cc2ccc(C3CC3)cc2o1:

bond: radicals formed | bond dissociation enthalpy (eV)
C-H: Brc1[c]c2ccc(C3CC3)cc2o1 + hydrogen atom ([H]) | 5.254
C-H: Brc1cc2ccc(C3CC3)[c]c2o1 + hydrogen atom ([H]) | 4.983
C-H: Brc1cc2[c]cc(C3CC3)cc2o1 + hydrogen atom ([H]) | 4.923
C-C: Brc1cc2cc[c]cc2o1 + [CH]1CC1 | 4.898
C-H: Brc1cc2c[c]c(C3CC3)cc2o1 + hydrogen atom ([H]) | 4.885
C-H: Brc1cc2ccc(C3[CH]C3)cc2o1 + hydrogen atom ([H]) | 4.691
C-H: Brc1cc2ccc([C]3CC3)cc2o1 + hydrogen atom ([H]) | 4.195
C-Br: bromine atom ([Br]) + [c]1cc2ccc(C3CC3)cc2o1 | 3.734

O=C(O)c1cccc(C2CC2)n1:

C-H: O=C(O)c1[c]ccc(C2CC2)n1 + hydrogen atom ([H]) | 5.043
C-H: O=C(O)c1cc[c]c(C2CC2)n1 + hydrogen atom ([H]) | 4.938
C-C: O=C(O)c1ccc[c]n1 + [CH]1CC1 | 4.892
C-H: O=C(O)c1c[c]cc(C2CC2)n1 + hydrogen atom ([H]) | 4.883
C-O: O=[C]c1cccc(C2CC2)n1 + hydroxyl radical ([OH]) | 4.880
O-H: [O]C(=O)c1cccc(C2CC2)n1 + hydrogen atom ([H]) | 4.863
C-H: O=C(O)c1cccc(C2[CH]C2)n1 + hydrogen atom ([H]) | 4.788
C-C: O=[C]O + [c]1cccc(C2CC2)n1 | 4.524
C-H: O=C(O)c1cccc([C]2CC2)n1 + hydrogen atom ([H]) | 4.373